# Calculated proton affinities of CC(=O)NC[SiH3] (isolated molecules, 298.15 K, machine-learned potential, ±1.8 kJ/mol)

ion formed	atom	proton affinity (kJ/mol)
CC(=[OH+])NC[SiH3]	O	898.3